# Conformers (computed, isolated molecules, atoms numbered as in the SMILES, hydrogens last, machine-learned potential, ±0.1 kcal/mol)

## C=CCC[C@H](N=O)[S@](C)=O

| conformer | shape | ΔE (kcal/mol) |
| --- | --- | --- |
| 1 | C1-C2-C3-C4 -118°; C2-C3-C4-C5 61°; C3-C4-C5-N6 -170°; C4-C5-N6-O7 -18°; C4-C5-S8-C9 175° | 0.00 |
| 2 | C1-C2-C3-C4 -9°; C2-C3-C4-C5 -71°; C3-C4-C5-N6 -91°; C4-C5-N6-O7 150°; C4-C5-S8-C9 63° | 0.25 |
| 3 | C1-C2-C3-C4 118°; C2-C3-C4-C5 180°; C3-C4-C5-N6 -68°; C4-C5-N6-O7 -25°; C4-C5-S8-C9 176° | 0.81 |
| 4 | C1-C2-C3-C4 2°; C2-C3-C4-C5 179°; C3-C4-C5-N6 -78°; C4-C5-N6-O7 149°; C4-C5-S8-C9 65° | 0.93 |
| 5 | C1-C2-C3-C4 -117°; C2-C3-C4-C5 -179°; C3-C4-C5-N6 -80°; C4-C5-N6-O7 -2°; C4-C5-S8-C9 65° | 1.29 |

## C=CCC[C@H](N=O)c1ccccc1

| conformer | shape | ΔE (kcal/mol) |
| --- | --- | --- |
| 1 | C1-C2-C3-C4 -122°; C2-C3-C4-C5 63°; C3-C4-C5-N6 178°; C4-C5-N6-O7 110°; C4-C5-C8-C9 -120° | 0.00 |
| 2 | C1-C2-C3-C4 117°; C2-C3-C4-C5 178°; C3-C4-C5-N6 -180°; C4-C5-N6-O7 112°; C4-C5-C8-C9 -120° | 0.67 |
| 3 | C1-C2-C3-C4 117°; C2-C3-C4-C5 -67°; C3-C4-C5-N6 -71°; C4-C5-N6-O7 117°; C4-C5-C8-C9 60° | 0.70 |
| 4 | C1-C2-C3-C4 0°; C2-C3-C4-C5 180°; C3-C4-C5-N6 -180°; C4-C5-N6-O7 114°; C4-C5-C8-C9 59° | 0.89 |
| 5 | C1-C2-C3-C4 -120°; C2-C3-C4-C5 -178°; C3-C4-C5-N6 -68°; C4-C5-N6-O7 120°; C4-C5-C8-C9 -124° | 1.01 |